**Computed isomers of C9H8N2O4 (gas phase, 298.15 K, ±0.2 kcal/mol)**

isomer: enthalpy above the lowest of these (kcal/mol)
O=C(O)/C=N/OC(=O)Cc1ccncc1: 0.0
O=C(O)/C=N\OC(=O)Cc1ccncc1: 2.7